## Enthalpies of homolysis (calculated, gas phase, 298.15 K, machine-learned potential, ±0.02 eV)

### C=CCN=CCCC

bond: radicals formed, enthalpy of homolysis (eV)
- C-N: [CH2]C=C + CCCC=[N], 2.602
- C-H: C=C[CH]N=CCCC + [H], 3.362
- C-C: [CH2]C=NCC=C + [CH2]C, 3.382
- C-H: C=CCN=C[CH]CC + [H], 3.821
- C-C: [CH]=C + [CH2]N=CCCC, 3.854
- C-C: [CH2]CC=NCC=C + [CH3], 3.885
- C-C: [CH]=NCC=C + [CH2]CC, 3.913
- C-H: C=CCN=[C]CCC + [H], 4.191
- C-H: C=CCN=CC[CH]C + [H], 4.286
- C-H: [CH2]CCC=NCC=C + [H], 4.393
- C-H: C=[C]CN=CCCC + [H], 4.712
- C-H: [CH]=CCN=CCCC + [H], 4.827

### C=CCN=CCCN

- C-N: [CH2]C=C + [N]=CCCN, 2.628
- C-C: [CH2]C=NCC=C + [CH2]N, 3.159
- C-H: C=C[CH]N=CCCN + [H], 3.421
- C-N: [CH2]CC=NCC=C + [NH2], 3.776
- C-C: [CH]=C + [CH2]N=CCCN, 3.862
- C-H: C=CCN=C[CH]CN + [H], 3.891
- C-C: [CH]=NCC=C + [CH2]CN, 3.989
- C-H: C=CCN=CC[CH]N + [H], 4.032
- C-H: C=CCN=[C]CCN + [H], 4.219
- N-H: C=CCN=CCC[NH] + [H], 4.376
- C-H: C=[C]CN=CCCN + [H], 4.704
- C-H: [CH]=CCN=CCCN + [H], 4.825